**Proton affinities of CNC1CCCNCC1, computed (gas phase, 298.15 K, from a machine-learned potential, ±2 kJ/mol)**

| ion formed | atom | proton affinity (kJ/mol) |
| --- | --- | --- |
| CNC1CCC[NH2+]CC1 | N | 1006.1 |
| C[NH2+]C1CCCNCC1 | N | 969.9 |